Reaction energies (calculated, isolated molecules, 298.15 K, ±2 kJ/mol)

reaction,type,ΔH (kJ/mol),ΔG (kJ/mol),log10 K
[C-]#[N+]CC(=O)OC = COC(=O)CC#N,rearrangement of the isocyanide to the nitrile,-98.4,-97.5,17.1
[C-]#[N+]CC(C)C + ClCl (chlorine) = [C-]#[N+]CC(C)CCl + Cl (hydrogen chloride),chlorination of a saturated carbon,-119.3,-117.2,20.5
[C-]#[N+]CC(F)(F)F = N#CCC(F)(F)F,rearrangement of the isocyanide to the nitrile,-98.5,-97.6,17.1
[C-]#[N+]CC=C + C (methane) = C=C (ethylene) + [C-]#[N+]CC,exchange of groups with methane,16.0,12.0,-2.1
[C-]#[N+]CCCO + ClCl (chlorine) = [C-]#[N+]C(Cl)CCO + Cl (hydrogen chloride),chlorination of a saturated carbon,-108.8,-106.5,18.7
[C-]#[N+]CCF + ClCl (chlorine) = [C-]#[N+]CC(F)Cl + Cl (hydrogen chloride),chlorination of a saturated carbon,-123.0,-120.4,21.1
[C-]#[N+]CCN + ClCl (chlorine) = [C-]#[N+]C(Cl)CN + Cl (hydrogen chloride),chlorination of a saturated carbon,-111.5,-109.1,19.1
[C-]#[N+]CCl + O (water) = [C-]#[N+]CO + Cl (hydrogen chloride),exchange of chlorine for hydroxyl,1.6,3.9,-0.7